Relaxed molecules, calculated positions (nm). Atoms in the order of the SMILES, hydrogens last

**C=C(C)C[C@H](N)OC(C)=O**

Angles: C1–C2–C3 122°, C1–C2–C4 121°, C3–C2–C4 117°, C2–C4–C5 114°, C4–C5–N6 111°, C4–C5–O7 106°, N6–C5–O7 114°, C5–O7–C8 115°, O7–C8–C9 111°, O7–C8–O10 124°, C9–C8–O10 125°

C5 [C@H]: H18, N6, O7 anticlockwise seen from C4

atom x y z
C1 0.1486 0.2245 0.0860
C2 0.0591 0.1787 -0.0017
C3 -0.0829 0.2266 -0.0035
C4 0.0983 0.0752 -0.1043
C5 0.0908 -0.0672 -0.0526
N6 0.1313 -0.1604 -0.1520
O7 -0.0476 -0.0859 -0.0077
C8 -0.0688 -0.1943 0.0684
C9 -0.2117 -0.2021 0.1132
O10 0.0171 -0.2744 0.0964
H11 0.2513 0.1904 0.0846
H12 0.1213 0.2971 0.1614
H13 -0.1014 0.2985 0.0760
H14 -0.1054 0.2745 -0.0991
H15 -0.1518 0.1429 0.0072
H16 0.2012 0.0908 -0.1365
H17 0.0345 0.0832 -0.1927
H18 0.1534 -0.0800 0.0354
H19 0.0730 -0.1546 -0.2342
H20 0.1293 -0.2545 -0.1156
H21 -0.2356 -0.1148 0.1735
H22 -0.2776 -0.2016 0.0267
H23 -0.2265 -0.2925 0.1712

**CP(C)C/C(CCO)=N/O**

Angles: C1–P2–C3 100°, C1–P2–C4 100°, C3–P2–C4 99°, P2–C4–C5 111°, C4–C5–C6 121°, C4–C5–N9 115°, C6–C5–N9 124°, C5–C6–C7 114°, C6–C7–O8 113°, C5–N9–O10 112°

C5=N9 E: C4 and O10 on opposite sides

atom x y z
C1 -0.1186 -0.1392 -0.1670
P2 0.0413 -0.1215 -0.0800
C3 0.0814 -0.2974 -0.0480
C4 -0.0201 -0.0736 0.0882
C5 -0.0511 0.0730 0.0936
C6 0.0550 0.1734 0.1286
C7 0.1235 0.2369 0.0071
O8 0.2234 0.1550 -0.0502
N9 -0.1717 0.1044 0.0636
O10 -0.1908 0.2439 0.0656
H11 -0.1690 -0.0427 -0.1687
H12 -0.1008 -0.1709 -0.2696
H13 -0.1834 -0.2117 -0.1174
H14 0.1032 -0.3472 -0.1423
H15 -0.0014 -0.3488 0.0009
H16 0.1701 -0.3040 0.0149
H17 0.0585 -0.0974 0.1600
H18 -0.1090 -0.1322 0.1122
H19 0.1317 0.1260 0.1897
H20 0.0080 0.2526 0.1867
H21 0.1749 0.3272 0.0397
H22 0.0481 0.2660 -0.0665
H23 0.1815 0.0768 -0.0886
H24 -0.2847 0.2512 0.0475

**C=C(C)C/C(O)=C\[S@](C)=O**

Angles: C1–C2–C3 123°, C1–C2–C4 121°, C3–C2–C4 116°, C2–C4–C5 110°, C4–C5–O6 115°, C4–C5–C7 127°, O6–C5–C7 118°, C5–C7–S8 121°, C7–S8–C9 96°, C7–S8–O10 108°, C9–S8–O10 106°

C5=C7 E: O6 and S8 on opposite sides

atom x y z
C1 0.0872 -0.1207 0.2892
C2 0.0506 -0.1194 0.1607
C3 -0.0384 -0.2230 0.0994
C4 0.0941 -0.0076 0.0692
C5 -0.0225 0.0823 0.0388
O6 -0.0847 0.1338 0.1476
C7 -0.0689 0.1153 -0.0825
S8 -0.0009 0.0453 -0.2285
C9 -0.0077 0.1954 -0.3268
O10 -0.1018 -0.0464 -0.2871
H11 0.0543 -0.1990 0.3561
H12 0.1534 -0.0452 0.3295
H13 0.0148 -0.2761 0.0203
H14 -0.0722 -0.2951 0.1735
H15 -0.1254 -0.1768 0.0526
H16 0.1717 0.0520 0.1177
H17 0.1347 -0.0475 -0.0236
H18 -0.0541 0.0857 0.2255
H19 -0.1571 0.1772 -0.0926
H20 -0.1107 0.2303 -0.3295
H21 0.0580 0.2703 -0.2830
H22 0.0255 0.1691 -0.4269

**CO[C@H]1C(=O)N[C@H]1CO**

Angles: C1–O2–C3 112°, O2–C3–C4 117°, O2–C3–C7 114°, C4–C3–C7 85°, C3–C4–O5 136°, C3–C4–N6 91°, O5–C4–N6 134°, C4–N6–C7 96°, C3–C7–N6 87°, C3–C7–C8 115°, N6–C7–C8 116°, C7–C8–O9 114°

atom x y z
C1 -0.2461 -0.0178 -0.0190
O2 -0.1090 -0.0501 -0.0396
C3 -0.0286 0.0643 -0.0387
C4 0.0060 0.1245 0.0998
O5 -0.0567 0.1639 0.1946
N6 0.1396 0.1133 0.0731
C7 0.1233 0.0352 -0.0501
C8 0.1624 -0.1112 -0.0404
O9 0.1110 -0.1756 0.0736
H10 -0.3008 -0.1114 -0.0207
H11 -0.2601 0.0322 0.0768
H12 -0.2819 0.0469 -0.0994
H13 -0.0652 0.1391 -0.1096
H14 0.2174 0.1181 0.1369
H15 0.1717 0.0807 -0.1367
H16 0.1308 -0.1608 -0.1327
H17 0.2710 -0.1188 -0.0341
H18 0.0151 -0.1726 0.0657